## Reaction thermochemistry (calculated, isolated molecules, 298.15 K, from a machine-learned potential, ±3 kJ/mol)

reaction: type | heat of reaction (kJ/mol) | Gibbs energy of reaction (kJ/mol)
CC#CCOC=CCc1ccccc1 + bromine, BrBr → CC#CCOC(Br)C(Br)Cc1ccccc1: addition of bromine to the C=C bond | -126.0 | -75.7
CC#CCOC=CCc1ccccc1 + nitric acid, O[N+](=O)[O-] → CC#CCOC=CCc1ccccc1[N+](=O)[O-] + water, O: nitration of the aromatic ring with nitric acid | -122.4 | -113.5
CC#CCOC=CCc1ccccc1 + hydrogen, [H][H] → CC#CCOCCCc1ccccc1: hydrogenation of the C=C bond | -109.5 | -75.0
CC#CCOC=CCc1ccccc1 + hydrogen, [H][H] → CC=CCOC=CCc1ccccc1: hydrogenation of the C#C bond to C=C | -167.1 | -129.5
CC#CCOC=CCc1ccccc1 + water, O → CC#CCOCC(O)Cc1ccccc1: addition of water to the C=C bond | -43.3 | 4.0
CC#CCOC=CCc1ccccc1 + chlorine, ClCl → CC#CCOC=CCc1ccc(Cl)cc1 + hydrogen chloride, Cl: chlorination of the aromatic ring | -124.3 | -121.8
CC#CCOC=CCc1ccccc1 + water, O → CC#CCOC(O)CCc1ccccc1: addition of water to the C=C bond | -65.9 | -20.7
CC#CCOC=CCc1ccccc1 + hydrogen bromide, Br → CC#CCOC(Br)CCc1ccccc1: addition of hydrogen bromide to the C=C bond | -84.9 | -38.4
CC#CCOC=CN + methane, C → CC#CC + COC=CN: exchange of groups with methane | 9.2 | 3.3
CC#CCOC=CN + chlorine, ClCl → NC=COCC#CCCl + hydrogen chloride, Cl: chlorination of a saturated carbon | -100.3 | -96.3
CC#CCOC=CN + hydrogen, [H][H] → CC#CCOCCN: hydrogenation of the C=C bond | -100.6 | -63.9
CC#CCOC=CN + water, O → CC#CCOC(O)CN: addition of water to the C=C bond | -68.0 | -17.8
CC#CCOC=CN + hydrogen chloride, Cl → CC#CCOC(Cl)CN: addition of hydrogen chloride to the C=C bond | -64.9 | -18.1
CC#CCOC=CN + hydrogen chloride, Cl → CC#CCOCC(N)Cl: addition of hydrogen chloride to the C=C bond | -60.3 | -13.4
CC#CCOC=CN + methane, C → C#CCOC=CN + ethane, CC: exchange of groups with methane | 30.8 | 31.5
CC#CCOC=CN + hydrogen bromide, Br → CC#CCOC(Br)CN: addition of hydrogen bromide to the C=C bond | -72.5 | -25.1
CC(=O)C=COCN + hydrogen bromide, Br → CC(=O)C(Br)COCN: addition of hydrogen bromide to the C=C bond | -31.7 | 15.3
CC(=O)C=COCN + methanol, CO → COC(C)(O)C=COCN: addition of methanol to the carbonyl group | -12.3 | 42.6
CC(=O)C=COCN + hydrogen, [H][H] → CC(O)C=COCN: hydrogenation of the C=O bond | -37.3 | 0.0
CC(=O)C=COCN + water, O → CC(=O)C(O)COCN: addition of water to the C=C bond | -17.8 | 27.1
CC(=O)C=COCN + methane, C → C=COCN + acetone, CC(C)=O: exchange of groups with methane | 28.5 | 18.8
CC(=O)C=COCN + methylamine, CN → CN=C(C)C=COCN + water, O: imine formation with methylamine | 1.2 | 7.4
CC(=O)C=COCN + hydrogen cyanide, C#N → CC(O)(C#N)C=COCN: addition of hydrogen cyanide to the carbonyl group | -28.4 | 19.1
CC(=O)C=COCN + chlorine, ClCl → CC(=O)C=COC(N)Cl + hydrogen chloride, Cl: chlorination of a saturated carbon | -126.7 | -126.5